# Enthalpies of isomers, calculated (isolated molecules, 298.15 K)

## C6H12O2S2 (±1.9 kJ/mol)

isomer                relative enthalpy (kJ/mol)
COCCSSC[C@@H]1CO1     209.3
CS(=O)(=O)CSCC1CC1    153.8
CC(=O)CCSC[S@@](C)=O  117.7
C=C(C)CSCS(C)(=O)=O   111.2
COCSSCCC(C)=O         82.1
CC(=O)CSSCCCO         50.0
CC(=O)CCSSCCO         35.2
CCCSSCOC(C)=O         0.0

## C7H13NO2S (±0.9 kJ/mol)

isomer                         relative enthalpy (kJ/mol)
C=C[C@@H](N)OC/C=C\[S@](C)=O   15.1
C=C[C@@H](N)OC/C=C\[S@@](C)=O  12.6
C=C[C@@H](N)OC/C=C/[S@@](C)=O  3.1
C=C[C@@H](N)OC/C=C/[S@](C)=O   0.0

## C19H21NO2S (±1.4 kJ/mol)

isomer                                     relative enthalpy (kJ/mol)
COC(=O)c1cc(C(C)(C)C)c(/N=C\c2ccccc2)cc1S  17.0
COC(=O)c1cc(C(C)(C)C)c(/N=C/c2ccccc2)cc1S  0.0